# Isomers, calculated (isolated molecules, 298.15 K)

## C5H8F3NO (±0.2 kcal/mol)

| isomer | relative enthalpy (kcal/mol) |
| --- | --- |
| NC/C=C\OCC(F)(F)F | 0.5 |
| NC/C=C/OCC(F)(F)F | 0.0 |

## C5H8O5S2 (±0.5 kcal/mol)

| isomer | relative enthalpy (kcal/mol) |
| --- | --- |
| CS(=O)(=O)CC(=O)OC(=O)CS | 9.5 |
| C[S@@](=O)C(=O)CC(=O)S(C)(=O)=O | 44.4 |
| CS(=O)(=O)CSC(=O)CC(=O)O | 0.0 |

## C13H13N7O2S (±0.3 kcal/mol)

| isomer | relative enthalpy (kcal/mol) |
| --- | --- |
| CO[C@@H](c1ccccc1)N(c1nnns1)[C@H](O)c1nccnn1 | 0.0 |
| CO[C@@H](c1ccccc1)N(c1nnns1)[C@@H](O)c1nccnn1 | 0.2 |

## C7H10BrNO2 (±0.2 kcal/mol)

| isomer | relative enthalpy (kcal/mol) |
| --- | --- |
| C=CO[C@@H](/C=C/Br)NC(C)=O | 0.0 |
| C=CO[C@@H](/C=C\Br)NC(C)=O | 0.5 |

## C5H8N2O (±0.18 kcal/mol)

| isomer | relative enthalpy (kcal/mol) |
| --- | --- |
| C=C[C@@H]1N[C@@H]1C(N)=O | 1.0 |
| C=C[C@@H]1N[C@H]1C(N)=O | 0.0 |

## C10H16N4O3S2 (±0.3 kcal/mol)

| isomer | relative enthalpy (kcal/mol) |
| --- | --- |
| O=S(=O)(N[C@@H]1CCC[C@@H]2COCN[C@H]21)c1ncns1 | 0.0 |
| O=S(=O)(N[C@@H]1CCC[C@H]2COCN[C@H]21)c1ncns1 | 4.4 |
| O=S(=O)(N[C@@H]1CCC[C@H]2COCN[C@@H]21)c1ncns1 | 3.1 |
| O=S(=O)(N[C@@H]1CCC[C@@H]2COCN[C@@H]21)c1ncns1 | 2.0 |